A relaxed molecule, calculated positions (Å). Atoms in the order of the SMILES, hydrogens last

**OCCCOc1ccccc1**

atom	x (Å)	y (Å)	z (Å)
O1	-0.158	3.231	0.478
C2	-0.375	3.140	-0.917
C3	0.591	2.192	-1.612
C4	0.288	0.732	-1.356
O5	0.375	0.499	0.047
C6	0.132	-0.767	0.496
C7	0.224	-0.945	1.877
C8	-0.001	-2.196	2.428
C9	-0.318	-3.281	1.612
C10	-0.409	-3.094	0.241
C11	-0.185	-1.840	-0.329
H12	-0.071	2.330	0.804
H13	-0.246	4.148	-1.307
H14	-1.405	2.832	-1.130
H15	0.533	2.352	-2.691
H16	1.609	2.420	-1.296
H17	-0.720	0.485	-1.701
H18	1.001	0.087	-1.877
H19	0.475	-0.095	2.496
H20	0.073	-2.325	3.498
H21	-0.492	-4.255	2.042
H22	-0.654	-3.926	-0.403
H23	-0.262	-1.721	-1.398

Aromatic bonds: C6:C7, C6:C11, C7:C8, C8:C9, C9:C10, C10:C11

Angles: O1–C2–C3 113°, C2–C3–C4 113°, C3–C4–O5 108°, C4–O5–C6 118°, O5–C6–C7 116°, O5–C6–C11 124°, C7–C6–C11 120°, C6–C7–C8 120°, C7–C8–C9 120°, C8–C9–C10 119°, C9–C10–C11 121°, C6–C11–C10 119°